Conformers, calculated (isolated molecules, atoms numbered as in the SMILES, hydrogens last, ±0.004 eV)

NC(=O)c1cccc(Oc2ccccc2)c1:

conformer: shape, energy above the lowest (eV)
1: H17-N1-C2-O3 159°; N1-C2-C4-C5 -20°; C7-C8-O9-C10 -153°; C8-O9-C10-C11 -138°, 0.000
2: H17-N1-C2-O3 -10°; N1-C2-C4-C5 -161°; C7-C8-O9-C10 -152°; C8-O9-C10-C11 -131°, 0.005
3: H17-N1-C2-O3 -9°; N1-C2-C4-C5 -159°; C7-C8-O9-C10 -145°; C8-O9-C10-C11 43°, 0.006
4: H17-N1-C2-O3 -10°; N1-C2-C4-C5 -162°; C7-C8-O9-C10 -40°; C8-O9-C10-C11 -42°, 0.007
5: H17-N1-C2-O3 10°; N1-C2-C4-C5 -21°; C7-C8-O9-C10 -38°; C8-O9-C10-C11 -43°, 0.014

NC(=O)c1cccc([N+](=O)[O-])c1:

1: H13-N1-C2-O3 -7°; N1-C2-C4-C5 -164°; C7-C8-N9-O10 -3°, 0.000
2: H13-N1-C2-O3 -159°; N1-C2-C4-C5 21°; C7-C8-N9-O10 1°, 0.037

NCc1cccc(-c2ccc([N+](=O)[O-])cc2)c1:

1: H18-N1-C2-C3 68°; N1-C2-C3-C4 -146°; C6-C7-C8-C9 -143°; C10-C11-N12-O13 179°, 0.000
2: H18-N1-C2-C3 175°; N1-C2-C3-C4 -44°; C6-C7-C8-C9 -143°; C10-C11-N12-O13 -179°, 0.006
3: H18-N1-C2-C3 -59°; N1-C2-C3-C4 -90°; C6-C7-C8-C9 -143°; C10-C11-N12-O13 -1°, 0.015
4: H18-N1-C2-C3 -57°; N1-C2-C3-C4 95°; C6-C7-C8-C9 -141°; C10-C11-N12-O13 180°, 0.019

NCc1cccc(-c2ccccc2)c1:

1: H15-N1-C2-C3 -58°; N1-C2-C3-C4 -86°; C6-C7-C8-C9 -141°, 0.000
2: H15-N1-C2-C3 -177°; N1-C2-C3-C4 43°; C6-C7-C8-C9 141°, 0.002
3: H15-N1-C2-C3 57°; N1-C2-C3-C4 -92°; C6-C7-C8-C9 -39°, 0.003
4: H15-N1-C2-C3 -65°; N1-C2-C3-C4 -42°; C6-C7-C8-C9 -38°, 0.003

NCc1cccc(Cc2ccccc2)c1:

1: H16-N1-C2-C3 -57°; N1-C2-C3-C4 90°; C6-C7-C8-C9 -117°; C7-C8-C9-C10 -115°, 0.000
2: H16-N1-C2-C3 178°; N1-C2-C3-C4 134°; C6-C7-C8-C9 -65°; C7-C8-C9-C10 -58°, 0.005
3: H16-N1-C2-C3 -59°; N1-C2-C3-C4 -92°; C6-C7-C8-C9 -127°; C7-C8-C9-C10 -119°, 0.005
4: H16-N1-C2-C3 -58°; N1-C2-C3-C4 -91°; C6-C7-C8-C9 -54°; C7-C8-C9-C10 120°, 0.007
5: H16-N1-C2-C3 57°; N1-C2-C3-C4 88°; C6-C7-C8-C9 -64°; C7-C8-C9-C10 -64°, 0.009

NCc1cccc(Cl)c1:

1: H10-N1-C2-C3 -173°; N1-C2-C3-C4 -147°, 0.000
2: H10-N1-C2-C3 -67°; N1-C2-C3-C4 -38°, 0.001
3: H10-N1-C2-C3 57°; N1-C2-C3-C4 -88°, 0.007